# Tautomeric equilibria (computed, gas phase, 298.15 K, ±3 kJ/mol)

tautomer A: tautomer B | ΔH (A to B) (kJ/mol) | ΔG (A to B) (kJ/mol)
O=C(Oc1ccn[nH]1)c1ccccc1: O=C(Oc1cc[nH]n1)c1ccccc1 | -3.5 | -4.2
O=C(Oc1ccncc1)C1CCCC1: OC(Oc1ccncc1)=C1CCCC1 | 86.9 | 85.9
O=C(Oc1ccncn1)c1ccn[nH]1: OC(Oc1ccncn1)=C1C=CN=N1 | 139.4 | 140.4
O=C(Oc1ccncn1)c1ccn[nH]1: O=C(Oc1ccncn1)c1cc[nH]n1 | 7.9 | 7.6
O=C(Oc1ccncn1)c1ccn[nH]1: O=C(Oc1ccncn1)C1C=CN=N1 | 136.9 | 135.0